Enthalpies of isomers, calculated (isolated molecules, 298.15 K)

C5H2F2N4O2 (±0.02 eV)

| isomer | ΔH relative to the lowest isomer listed (eV) |
| --- | --- |
| C#CO/N=C(\c1nnno1)C(F)F | 6.136 |
| C#Cc1nc([N+](=O)[O-])nn1C(F)F | 4.567 |
| N#Cc1nnc(C(=O)O)n1C(F)F | 0.000 |

C13H9F3O2 (±0.03 eV)

| isomer | ΔH relative to the lowest isomer listed (eV) |
| --- | --- |
| C#C[C@H]1COC(=O)[C@@H]1c1ccc(C(F)(F)F)cc1 | 2.035 |
| FC(F)(F)O/C=C\c1cccc(-c2ccco2)c1 | 1.641 |
| O=C(Cc1ccc(C(F)(F)F)cc1)c1ccco1 | 1.164 |
| CC(=O)Oc1ccc2cccc(C(F)(F)F)c2c1 | 0.000 |

C7H15BO3 (±0.009 eV)

| isomer | ΔH relative to the lowest isomer listed (eV) |
| --- | --- |
| CCO[C@H]1CC[C@H](B(O)O)C1 | 0.179 |
| CCO[C@H]1CC[C@@H](B(O)O)C1 | 0.000 |

C8H7F3O2 (±0.01 eV)

| isomer | ΔH relative to the lowest isomer listed (eV) |
| --- | --- |
| C#CC(=C)CO/C=C/OC(F)(F)F | 0.009 |
| C#CC(=C)CO/C=C\OC(F)(F)F | 0.000 |

C7H14N2O3S (±0.01 eV)

| isomer | ΔH relative to the lowest isomer listed (eV) |
| --- | --- |
| CS(=O)(=O)[C@H]1CCC[C@H](C(N)=O)N1 | 0.004 |
| CS(=O)(=O)[C@H]1CCC[C@@H](C(N)=O)N1 | 0.000 |

C17H16F3NO2S (±0.015 eV)

| isomer | ΔH relative to the lowest isomer listed (eV) |
| --- | --- |
| FC(F)(F)Oc1cc2c(S[C@H]3CC[C@@H]4COC[C@H]43)cccc2cn1 | 0.510 |
| FC(F)(F)Oc1cc2c(S[C@H]3CC[C@H]4COC[C@@H]43)cccc2cn1 | 0.468 |
| FC(F)(F)Oc1cc2c(S[C@H]3CC[C@H]4COC[C@H]43)cccc2cn1 | 0.061 |
| FC(F)(F)Oc1cc2c(S[C@H]3CC[C@@H]4COC[C@@H]43)cccc2cn1 | 0.000 |

C14H25NS (±0.011 eV)

| isomer | ΔH relative to the lowest isomer listed (eV) |
| --- | --- |
| C1CCC(N[C@]23CCCC[C@H]2SCCC3)C1 | 0.207 |
| C1CCC(N[C@]23CCCC[C@@H]2SCCC3)C1 | 0.000 |

C11H16O (±0.01 eV)

| isomer | ΔH relative to the lowest isomer listed (eV) |
| --- | --- |
| C=C(C)C(=C)CO/C=C\C1CC1 | 0.010 |
| C=C(C)C(=C)CO/C=C/C1CC1 | 0.000 |